**Electron affinities of radicals (computed, isolated molecules, 298.15 K, from a machine-learned potential, ±0.5 kcal/mol)**

{"radical": "[NH]N=CCc1ccccc1", "anion": "[NH-]N=CCc1ccccc1", "electron_affinity_kcal_per_mol": 35.6}
{"radical": "NC(=O)c1cccc(CC[O])c1", "anion": "NC(=O)c1cccc(CC[O-])c1", "electron_affinity_kcal_per_mol": 59.3}
{"radical": "[CH2]S(=O)(=O)c1cccc(S(=O)(=O)NCO)c1", "anion": "[CH2-]S(=O)(=O)c1cccc(S(=O)(=O)NCO)c1", "electron_affinity_kcal_per_mol": 64.3}
{"radical": "[O]CC(CO)c1ccc(Cl)cc1", "anion": "[O-]CC(CO)c1ccc(Cl)cc1", "electron_affinity_kcal_per_mol": 68.0}
{"radical": "[NH]C(=O)c1cccc(CCO)c1", "anion": "[NH-]C(=O)c1cccc(CCO)c1", "electron_affinity_kcal_per_mol": 73.3}
{"radical": "CS(=O)(=O)c1cccc(S(=O)(=O)[N]CO)c1", "anion": "CS(=O)(=O)c1cccc(S(=O)(=O)[N-]CO)c1", "electron_affinity_kcal_per_mol": 88.7}